A distorted molecule, calculated positions (Å), displacements from the relaxed shape (Å), forces (eV/Å, ±0.009) and work on the way back, half of force times distance (eV). Atoms in the order of the SMILES, hydrogens last

**Cc1ccc(/C(O)=C/C(=O)CC(C)C)cc1**

C1: at (4.843, -1.382, -3.586); moved by (-0.025, -0.117, 0.143); force (-0.425, 9.545, -4.190); work (0.853)
C2: at (3.624, -1.166, -2.902); moved by (0.038, -0.038, 0.058); force (-4.779, -1.840, -4.975); work (0.200)
C3: at (2.318, -1.424, -3.504); moved by (-0.051, 0.072, 0.029); force (4.818, -2.083, -3.403); work (0.247)
C4: at (1.197, -1.408, -2.755); moved by (0.014, -0.003, 0.062); force (-4.335, -4.368, -11.721); work (0.387)
C5: at (1.227, -0.988, -1.620); moved by (0.043, -0.059, -0.115); force (-0.355, 4.691, 16.270); work (1.082)
C6: at (-0.139, -0.776, -0.722); moved by (-0.053, 0.049, 0.046); force (1.981, -5.193, -7.577); work (0.354)
O7: at (-1.133, -1.576, -1.361); moved by (-0.039, -0.092, -0.038); force (0.434, 2.637, 2.832); work (0.184)
C8: at (-0.275, -0.111, 0.358); moved by (-0.022, 0.000, -0.027); force (-0.339, 2.130, 3.835); work (0.048)
C9: at (-1.540, -0.103, 1.172); moved by (-0.009, -0.036, 0.123); force (2.659, -0.639, -5.561); work (0.342)
O10: at (-2.522, -0.564, 0.589); moved by (0.005, 0.090, -0.008); force (-0.799, -0.229, 1.369); work (0.018)
C11: at (-1.380, 0.623, 2.351); moved by (0.240, -0.067, -0.003); force (-8.022, 4.282, -2.168); work (1.103)
C12: at (-3.134, 1.027, 2.773); moved by (-0.101, -0.039, -0.006); force (4.386, -1.971, 1.816); work (0.189)
C13: at (-3.607, 2.084, 1.926); moved by (0.027, -0.010, 0.097); force (0.081, 4.438, 2.112); work (-0.081)
C14: at (-2.985, 1.494, 4.200); moved by (0.037, -0.100, -0.008); force (-1.042, 3.795, -0.522); work (0.207)
C15: at (2.532, -0.734, -0.848); moved by (0.132, -0.173, 0.078); force (-6.337, 1.649, -1.177); work (0.607)
C16: at (3.543, -0.675, -1.713); moved by (-0.038, -0.016, -0.066); force (5.329, 2.231, 7.268); work (0.359)
H17: at (4.609, -1.031, -4.796); moved by (-0.125, -0.053, -0.026); force (0.792, -0.709, 3.016); work (0.070)
H18: at (5.656, -0.668, -3.268); moved by (0.004, -0.025, 0.032); force (-0.731, -1.020, -0.155); work (-0.009)
H19: at (5.149, -2.248, -3.756); moved by (-0.068, 0.050, -0.041); force (2.613, -7.692, -0.608); work (0.269)
H20: at (2.339, -1.852, -4.621); moved by (-0.010, 0.008, -0.069); force (-0.236, 1.080, 2.582); work (0.084)
H21: at (0.197, -1.782, -3.312); moved by (-0.050, -0.087, -0.041); force (2.191, 1.221, 1.587); work (0.140)
H22: at (-1.886, -1.266, -0.753); moved by (-0.007, 0.054, -0.020); force (0.128, -0.939, -1.007); work (0.016)
H23: at (0.580, 0.474, 0.696); moved by (0.010, 0.029, -0.106); force (-0.305, -0.200, 0.089); work (0.009)
H24: at (-1.136, 0.099, 3.093); moved by (0.021, 0.051, -0.018); force (2.450, -3.978, 6.001); work (0.130)
H25: at (-0.937, 1.566, 2.238); moved by (0.053, -0.016, -0.050); force (0.953, 0.973, -0.146); work (-0.021)
H26: at (-3.737, 0.091, 2.721); moved by (-0.094, -0.071, -0.018); force (0.616, 0.688, -0.233); work (0.051)
H27: at (-3.677, 1.808, 0.998); moved by (0.006, 0.095, 0.188); force (-0.362, -1.951, -5.385); work (0.600)
H28: at (-2.936, 3.074, 1.790); moved by (0.097, 0.067, -0.039); force (-1.461, -2.049, 1.172); work (0.162)
H29: at (-4.654, 2.306, 2.186); moved by (-0.010, -0.056, 0.047); force (0.392, 0.592, 0.244); work (0.013)
H30: at (-4.045, 1.771, 4.502); moved by (-0.016, -0.083, -0.031); force (1.203, 0.064, 0.113); work (0.014)
H31: at (-2.646, 0.786, 4.914); moved by (-0.025, -0.071, 0.012); force (0.704, -0.509, 0.439); work (-0.012)
H32: at (-2.329, 2.563, 4.166); moved by (0.078, 0.069, -0.113); force (-1.650, -3.007, 0.505); work (0.197)
H33: at (2.406, -0.181, 0.129); moved by (-0.028, 0.032, 0.033); force (0.727, -1.110, -1.194); work (0.048)
H34: at (4.526, -0.347, -1.177); moved by (0.011, 0.027, 0.003); force (-1.281, -0.528, -1.227); work (0.016)

Sum of the work: 7.873 eV. Energy above the relaxed shape: 8.122 eV